Isomers, computed (gas phase, 298.15 K)

C9H7N3O2S (±3 kJ/mol)

isomer: relative enthalpy (kJ/mol)
CS(=O)(=O)c1nc2ccc(C#N)cc2[nH]1: 0.0
O=S(=O)(c1ccccc1)c1ncncn1: 72.3
CC(=O)c1ncccc1Oc1nncs1: 105.1
CSc1c([N+](=O)[O-])ccc2nnccc12: 342.9

C10H14O2S (±1 kJ/mol)

C=C[C@@H](S/C=C\CC(=O)O)C(=C)C: 0.0
C=C[C@@H](S/C=C/CC(=O)O)C(=C)C: 4.3

C11H12O3 (±3 kJ/mol)

C/C(=C/CC(=O)O)Oc1ccccc1: 0.0
COc1ccc(/C=C(\C)C(=O)O)cc1: 3.9